Conformers, calculated (gas phase, atoms numbered as in the SMILES, hydrogens last, from a machine-learned potential, ±0.004 eV)

COC(=O)O[C@@H]1C[C@@H]1CN(C)/C=C\c1ccccc1

conformer: shape | relative energy (eV)
1: C1-O2-C3-O4 -4°; O2-C3-O5-C6 -178°; C3-O5-C6-C7 146°; C7-C8-C9-N10 63°; C8-C9-N10-C11 54° | 0.000
2: C1-O2-C3-O4 -1°; O2-C3-O5-C6 178°; C3-O5-C6-C7 -90°; C7-C8-C9-N10 88°; C8-C9-N10-C11 -82° | 0.053
3: C1-O2-C3-O4 7°; O2-C3-O5-C6 -180°; C3-O5-C6-C7 -60°; C7-C8-C9-N10 -6°; C8-C9-N10-C11 85° | 0.053
4: C1-O2-C3-O4 1°; O2-C3-O5-C6 -178°; C3-O5-C6-C7 155°; C7-C8-C9-N10 79°; C8-C9-N10-C11 -172° | 0.069
5: C1-O2-C3-O4 0°; O2-C3-O5-C6 -179°; C3-O5-C6-C7 153°; C7-C8-C9-N10 92°; C8-C9-N10-C11 168° | 0.074

COC(=O)O[C@@H]1CSCC[C@H]1C(F)F

1: C1-O2-C3-O4 0°; O2-C3-O5-C6 -180°; C3-O5-C6-C7 -80°; C10-C11-C12-F13 60°; O5 on C6 equatorial; C12 on C11 equatorial | 0.000
2: C1-O2-C3-O4 -1°; O2-C3-O5-C6 -179°; C3-O5-C6-C7 63°; C10-C11-C12-F13 60°; O5 on C6 equatorial; C12 on C11 equatorial | 0.103
3: C1-O2-C3-O4 0°; O2-C3-O5-C6 180°; C3-O5-C6-C7 -76°; C10-C11-C12-F13 -176°; O5 on C6 axial; C12 on C11 axial | 0.143
4: C1-O2-C3-O4 2°; O2-C3-O5-C6 177°; C3-O5-C6-C7 67°; C10-C11-C12-F13 -47°; O5 on C6 equatorial; C12 on C11 equatorial | 0.151
5: C1-O2-C3-O4 1°; O2-C3-O5-C6 180°; C3-O5-C6-C7 -155°; C10-C11-C12-F13 66°; O5 on C6 axial; C12 on C11 axial | 0.195

COC(=O)O[C@@H]1NC[C@@H](C=O)[C@@H]2CC[C@@H](C)[C@@H]21

1: C1-O2-C3-O4 0°; O2-C3-O5-C6 -180°; C3-O5-C6-N7 -67°; C8-C9-C10-O11 116° | 0.000
2: C1-O2-C3-O4 1°; O2-C3-O5-C6 -178°; C3-O5-C6-N7 -71°; C8-C9-C10-O11 -4°; O5 on C6 equatorial; C10 on C9 equatorial; C13 on C12 equatorial; C15 on C17 axial; hydrogen bond N7-H···O4 2.28 Å | 0.060
3: C1-O2-C3-O4 0°; O2-C3-O5-C6 180°; C3-O5-C6-N7 -134°; C8-C9-C10-O11 1° | 0.068
4: C1-O2-C3-O4 0°; O2-C3-O5-C6 -180°; C3-O5-C6-N7 -131°; C8-C9-C10-O11 -123° | 0.081
5: C1-O2-C3-O4 -1°; O2-C3-O5-C6 -179°; C3-O5-C6-N7 -162°; C8-C9-C10-O11 -3°; O5 on C6 equatorial; C10 on C9 equatorial; C13 on C12 equatorial; C15 on C17 axial | 0.113